**Bond strengths, computed (isolated molecules, 298.15 K, some bonds left out, ±0.5 kcal/mol)**

CN=C(C#N)Cc1ccc(Cl)cc1

bond	radicals formed	bond dissociation enthalpy (kcal/mol)
C-N	methyl radical, [CH3] + [N]=C(C#N)Cc1ccc(Cl)cc1	79.4
C-C	CN=[C]Cc1ccc(Cl)cc1 + [C]#N	116.6
C-C	CN=[C]C#N + [CH2]c1ccc(Cl)cc1	77.2
C-C	[CH2]C(C#N)=NC + Clc1cc[c]cc1	93.1
C-Cl	CN=C(C#N)Cc1cc[c]cc1 + chlorine atom, [Cl]	97.0
C-H	[CH2]N=C(C#N)Cc1ccc(Cl)cc1 + hydrogen atom, [H]	85.5
C-H	CN=C(C#N)[CH]c1ccc(Cl)cc1 + hydrogen atom, [H]	82.8
C-H	CN=C(C#N)Cc1[c]cc(Cl)cc1 + hydrogen atom, [H]	113.3
C-H	CN=C(C#N)Cc1c[c]c(Cl)cc1 + hydrogen atom, [H]	114.5

SC1CCC(Cl)C(Br)C1

bond	radicals formed	bond dissociation enthalpy (kcal/mol)
C-S	sulfanyl radical, [SH] + ClC1CC[CH]CC1Br	75.0
C-Cl	SC1CC[CH]C(Br)C1 + chlorine atom, [Cl]	81.7
C-Br	SC1C[CH]C(Cl)CC1 + bromine atom, [Br]	69.6
S-H	[S]C1CCC(Cl)C(Br)C1 + hydrogen atom, [H]	87.9
C-H	S[C]1CCC(Cl)C(Br)C1 + hydrogen atom, [H]	93.9
C-H	SC1[CH]CC(Cl)C(Br)C1 + hydrogen atom, [H]	101.1
C-H	SC1C[CH]C(Cl)C(Br)C1 + hydrogen atom, [H]	100.3
C-H	SC1CC[C](Cl)C(Br)C1 + hydrogen atom, [H]	93.9
C-H	SC1CCC(Cl)[C](Br)C1 + hydrogen atom, [H]	96.6

N#Cc1cccc(CCS)c1

bond	radicals formed	bond dissociation enthalpy (kcal/mol)
C-C	[C]#N + SCCc1c[c]ccc1	133.6
C-C	N#Cc1c[c]ccc1 + [CH2]CS	103.3
C-C	[CH2]c1cccc(C#N)c1 + [CH2]S	72.2
C-S	[CH2]Cc1cccc(C#N)c1 + sulfanyl radical, [SH]	75.5
C-H	N#Cc1[c]ccc(CCS)c1 + hydrogen atom, [H]	114.8
C-H	N#Cc1c[c]cc(CCS)c1 + hydrogen atom, [H]	113.3
C-H	N#Cc1cc[c]c(CCS)c1 + hydrogen atom, [H]	113.0
C-H	N#Cc1cccc([CH]CS)c1 + hydrogen atom, [H]	88.3
C-H	N#Cc1cccc(C[CH]S)c1 + hydrogen atom, [H]	94.0
S-H	N#Cc1cccc(CC[S])c1 + hydrogen atom, [H]	87.6
C-H	N#Cc1[c]c(CCS)ccc1 + hydrogen atom, [H]	114.2

CC(=O)N1CCC(S)CC1=O

bond	radicals formed	bond dissociation enthalpy (kcal/mol)
C-C	methyl radical, [CH3] + O=[C]N1CCC(S)CC1=O	88.8
C-N	acetyl radical, C[C]=O + O=C1CC(S)CC[N]1	95.7
C-S	CC(=O)N1CC[CH]CC1=O + sulfanyl radical, [SH]	72.1
C-H	[CH2]C(=O)N1CCC(S)CC1=O + hydrogen atom, [H]	97.7
C-H	CC(=O)N1[CH]CC(S)CC1=O + hydrogen atom, [H]	94.0
C-H	CC(=O)N1C[CH]C(S)CC1=O + hydrogen atom, [H]	98.8
C-H	CC(=O)N1CC[C](S)CC1=O + hydrogen atom, [H]	92.0
S-H	CC(=O)N1CCC([S])CC1=O + hydrogen atom, [H]	88.0
C-H	CC(=O)N1CCC(S)[CH]C1=O + hydrogen atom, [H]	92.4